Geometry and vibrations, calculated (gas phase, Å, at the energy minimum)

**C=C[C@@H](N/C=C/P(C)C)C(=C)C, C10H18NP**

Harmonic vibrations (cm^-1): 32, 45, 67, 76, 80, 98, 174, 192, 201, 214, 228, 230, 253, 281, 288, 333, 362, 390, 426, 445, 520, 565, 647, 678, 695, 719, 730, 794, 829, 832, 849, 886, 913, 934, 949, 954, 966, 988, 993, 1014, 1040, 1062, 1073, 1164, 1229, 1255, 1293, 1311, 1314, 1319, 1325, 1333, 1353, 1413, 1451, 1460, 1466, 1467, 1476, 1481, 1485, 1493, 1513, 1670, 1691, 1704, 2990, 3020, 3022, 3035, 3098, 3107, 3107, 3125, 3126, 3130, 3139, 3141, 3144, 3156, 3159, 3229, 3240, 3622
Zero-point energy: 7.024 eV
Entropy at 298.15 K (vibrations below 60 cm^-1 counted as 60): 524.4 J/(mol K)
Rotational constants (GHz): 1.344, 0.386, 0.357

30
C=C[C@@H](N/C=C/P(C)C)C(=C)C
C 0.32 0.59 4.13
C -0.44 0.89 3.08
C -0.13 0.44 1.68
N -1.20 -0.45 1.25
C -1.07 -1.22 0.11
C -0.14 -1.10 -0.85
P -0.23 -2.16 -2.30
C -0.17 -0.90 -3.64
C 1.53 -2.71 -2.40
C -0.01 1.65 0.77
C 1.20 2.17 0.52
C -1.27 2.24 0.23
H 1.21 -0.01 4.02
H 0.07 0.94 5.12
H -1.34 1.49 3.21
H 0.83 -0.09 1.69
H -1.69 -0.90 2.00
H -1.84 -1.98 0.01
H 0.64 -0.35 -0.78
H 0.65 -0.19 -3.49
H -0.04 -1.39 -4.60
H -1.11 -0.35 -3.66
H 1.73 -3.42 -1.59
H 2.22 -1.87 -2.32
H 1.70 -3.22 -3.35
H 2.10 1.71 0.91
H 1.31 3.06 -0.08
H -1.99 2.44 1.03
H -1.07 3.16 -0.30
H -1.75 1.53 -0.45

**C=C[C@@H](N/C=C\P(C)C)C(C)=O, C9H16NOP**

Harmonic vibrations (cm^-1): 26, 29, 51, 64, 76, 94, 119, 164, 198, 206, 214, 222, 236, 278, 313, 352, 370, 420, 464, 573, 587, 611, 664, 679, 701, 721, 724, 766, 830, 872, 889, 921, 946, 951, 968, 971, 979, 1019, 1037, 1110, 1145, 1183, 1216, 1291, 1303, 1311, 1312, 1325, 1327, 1393, 1400, 1454, 1463, 1466, 1467, 1475, 1476, 1481, 1487, 1671, 1683, 1781, 3019, 3023, 3025, 3046, 3110, 3110, 3121, 3128, 3129, 3133, 3140, 3158, 3158, 3167, 3237, 3547
Zero-point energy: 6.371 eV
Entropy at 298.15 K (vibrations below 60 cm^-1 counted as 60): 528.1 J/(mol K)
Rotational constants (GHz): 1.449, 0.358, 0.320

28
C=C[C@@H](N/C=C\P(C)C)C(C)=O
C 1.96 1.44 2.62
C 1.22 1.53 1.52
C 1.60 0.92 0.19
N 0.59 0.04 -0.34
C 0.15 -1.02 0.42
C -1.01 -1.70 0.25
P -2.24 -1.24 -0.98
C -3.77 -1.41 0.02
C -2.35 -2.81 -1.93
C 1.81 2.06 -0.80
C 3.12 2.80 -0.71
O 0.96 2.35 -1.61
H 1.65 1.88 3.55
H 2.91 0.93 2.61
H 0.26 2.04 1.54
H 2.55 0.39 0.32
H -0.07 0.47 -0.96
H 0.85 -1.34 1.19
H -1.18 -2.56 0.89
H -3.79 -2.36 0.56
H -3.82 -0.59 0.74
H -4.64 -1.35 -0.63
H -3.19 -2.75 -2.63
H -1.44 -2.95 -2.50
H -2.50 -3.66 -1.27
H 3.05 3.74 -1.23
H 3.40 2.95 0.33
H 3.89 2.18 -1.17

**C=C[C@@H](N/C=C/P(C)C)C(N)=O, C8H15N2OP**

Harmonic vibrations (cm^-1): 34, 44, 63, 69, 84, 101, 172, 202, 215, 229, 242, 254, 288, 297, 337, 378, 408, 412, 489, 526, 555, 610, 656, 671, 696, 721, 756, 802, 834, 849, 889, 892, 940, 957, 968, 983, 987, 1014, 1066, 1107, 1167, 1211, 1265, 1295, 1313, 1316, 1328, 1330, 1347, 1372, 1462, 1466, 1468, 1477, 1482, 1497, 1603, 1672, 1695, 1778, 3024, 3025, 3038, 3111, 3111, 3124, 3127, 3128, 3150, 3160, 3168, 3247, 3588, 3599, 3724
Zero-point energy: 6.116 eV
Entropy at 298.15 K (vibrations below 60 cm^-1 counted as 60): 513.9 J/(mol K)
Rotational constants (GHz): 1.369, 0.390, 0.362

27
C=C[C@@H](N/C=C/P(C)C)C(N)=O
C 1.00 -3.29 -2.45
C -0.07 -2.75 -1.87
C 0.00 -1.55 -0.96
N -0.92 -0.54 -1.44
C -0.79 0.76 -0.96
C -0.08 1.14 0.12
P -0.10 2.87 0.64
C 1.70 3.17 0.80
C -0.49 2.65 2.42
C -0.33 -2.00 0.47
N -1.65 -1.97 0.78
O 0.53 -2.41 1.21
H 0.91 -4.17 -3.07
H 1.99 -2.89 -2.29
H -1.06 -3.18 -2.01
H 1.03 -1.18 -0.92
H -1.11 -0.59 -2.42
H -1.36 1.49 -1.51
H 0.50 0.43 0.69
H 2.19 2.39 1.39
H 2.16 3.21 -0.19
H 1.87 4.13 1.29
H -1.53 2.35 2.54
H 0.15 1.90 2.89
H -0.35 3.60 2.94
H -2.26 -1.42 0.20
H -1.91 -2.17 1.73

**C=C[C@@H](N/C=C\P(C)C)C(N)=O, C8H15N2OP**

Harmonic vibrations (cm^-1): 29, 34, 53, 80, 94, 106, 151, 196, 197, 214, 220, 236, 279, 312, 324, 349, 451, 476, 530, 564, 595, 627, 657, 694, 725, 728, 751, 761, 781, 831, 891, 908, 926, 938, 969, 978, 988, 1030, 1038, 1098, 1122, 1200, 1268, 1304, 1315, 1322, 1329, 1356, 1381, 1392, 1454, 1466, 1468, 1469, 1477, 1481, 1599, 1672, 1692, 1772, 3016, 3026, 3028, 3114, 3114, 3130, 3131, 3138, 3156, 3165, 3184, 3244, 3534, 3595, 3739
Zero-point energy: 6.116 eV
Entropy at 298.15 K (vibrations below 60 cm^-1 counted as 60): 513.9 J/(mol K)
Rotational constants (GHz): 1.497, 0.359, 0.332

27
C=C[C@@H](N/C=C\P(C)C)C(N)=O
C 1.67 -2.08 2.04
C 2.50 -1.19 1.50
C 2.09 0.03 0.72
N 0.66 0.07 0.47
C 0.21 0.98 -0.47
C -0.88 0.83 -1.25
P -1.88 -0.67 -1.23
C -3.52 0.04 -0.80
C -2.13 -0.90 -3.03
C 2.58 1.24 1.52
N 1.64 1.86 2.26
O 3.76 1.56 1.50
H 0.59 -2.00 1.97
H 2.06 -2.93 2.59
H 3.57 -1.30 1.61
H 2.67 0.05 -0.21
H 0.25 -0.84 0.35
H 0.79 1.90 -0.51
H -1.15 1.66 -1.90
H -3.51 0.38 0.23
H -4.28 -0.74 -0.89
H -3.78 0.87 -1.45
H -2.88 -1.68 -3.20
H -1.20 -1.23 -3.49
H -2.46 0.02 -3.51
H 0.71 1.49 2.28
H 1.92 2.58 2.90

**C=C[C@@H](N/C=C/P(C)C)[N+](=O)[O-], C7H13N2O2P**

Harmonic vibrations (cm^-1): 31, 44, 55, 80, 94, 114, 184, 189, 200, 215, 233, 258, 288, 300, 340, 385, 403, 529, 567, 616, 632, 692, 695, 723, 786, 801, 834, 845, 878, 890, 940, 964, 968, 982, 1008, 1023, 1038, 1149, 1243, 1271, 1299, 1315, 1321, 1330, 1355, 1363, 1392, 1454, 1466, 1468, 1477, 1481, 1534, 1627, 1676, 1698, 3024, 3026, 3105, 3111, 3112, 3121, 3129, 3130, 3161, 3183, 3186, 3256, 3607
Zero-point energy: 5.449 eV
Entropy at 298.15 K (vibrations below 60 cm^-1 counted as 60): 504.8 J/(mol K)
Rotational constants (GHz): 1.428, 0.399, 0.355

25
C=C[C@@H](N/C=C/P(C)C)[N+](=O)[O-]
C -0.71 -3.04 2.87
C -0.89 -1.72 2.82
C -0.59 -0.89 1.61
N -0.46 -1.62 0.42
C -0.07 -0.98 -0.75
C 0.39 0.28 -0.87
P 0.91 0.89 -2.49
C -0.02 2.47 -2.52
C 2.56 1.56 -2.05
N -1.75 0.15 1.52
O -1.62 1.14 2.22
O -2.70 -0.12 0.81
H -0.93 -3.58 3.78
H -0.33 -3.60 2.03
H -1.24 -1.17 3.68
H 0.27 -0.25 1.77
H -1.17 -2.33 0.29
H -0.15 -1.61 -1.63
H 0.44 0.94 -0.01
H 0.13 3.05 -1.61
H 0.30 3.07 -3.37
H -1.09 2.27 -2.63
H 3.25 0.73 -1.85
H 2.52 2.20 -1.17
H 2.95 2.13 -2.89